Computed reaction enthalpies from bond strengths (isolated molecules, 298.15 K, bond dissociation enthalpies in kJ/mol, ±2 kJ/mol):

CC(N)c1ccncc1 + OO (hydrogen peroxide) -> CC(NO)c1ccncc1 + O (water): ΔH -132.6 kJ/mol
  broken: N-H in CC(N)c1ccncc1 423.9, O-O in OO (hydrogen peroxide) 209.5
  formed: N-O in CC(NO)c1ccncc1 269.6, H-O in O (water) 496.4

CCC(N)C#N + OO (hydrogen peroxide) -> N#CC(N)O + CCO (ethanol): ΔH -209.7 kJ/mol
  broken: C-C in CCC(N)C#N 310.4, O-O in OO (hydrogen peroxide) 209.5
  formed: C-O in N#CC(N)O 336.9, C-O in CCO (ethanol) 392.7

CCC(N)CO + [H][H] (hydrogen) -> CO (methanol) + CCCN: ΔH -7.1 kJ/mol
  broken: C-C in CCC(N)CO 345.2, H-H in [H][H] (hydrogen) 435.4
  formed: C-H in CO (methanol) 401.6, C-H in CCCN 386.1

CCC(N)COC + BrBr (bromine) -> NBr + CCC(Br)COC: ΔH 39.9 kJ/mol
  broken: N-C in CCC(N)COC 368.3, Br-Br in BrBr (bromine) 192.5
  formed: N-Br in NBr 217.8, C-Br in CCC(Br)COC 303.1

CCC(N)O + Br (hydrogen bromide) -> CCC(N)Br + O (water): ΔH -28.5 kJ/mol
  broken: C-O in CCC(N)O 396.0, Br-H in Br (hydrogen bromide) 364.7
  formed: C-Br in CCC(N)Br 292.8, O-H in O (water) 496.4

CCC(N)[Si](C)(C)C + CCl (chloromethane) -> C (methane) + CCC(N)(Cl)[Si](C)(C)C: ΔH -61.3 kJ/mol
  broken: H-C in CCC(N)[Si](C)(C)C 357.2, C-Cl in CCl (chloromethane) 349.7
  formed: H-C in C (methane) 438.0, C-Cl in CCC(N)(Cl)[Si](C)(C)C 330.2

CCCC(N)CF + OO (hydrogen peroxide) -> NC(CO)CF + CCO (ethanol): ΔH -213.9 kJ/mol
  broken: C-C in CCCC(N)CF 371.4, O-O in OO (hydrogen peroxide) 209.5
  formed: C-O in NC(CO)CF 402.1, C-O in CCO (ethanol) 392.7